Enthalpies of isomers, calculated (gas phase, 298.15 K)

C8H14S2 (±0.2 kcal/mol)

isomer                    enthalpy above the lowest of these (kcal/mol)
C1CC[C@@H]2SCSC[C@@H]2C1  6.2
C1CC[C@@H]2SCSC[C@H]2C1   0.0

C10H11NOS (±0.2 kcal/mol)

isomer                   enthalpy above the lowest of these (kcal/mol)
CC(=O)N/C=C\C=C\c1cccs1  0.2
CC(=O)N/C=C/C=C/c1cccs1  0.0
CC(=O)N/C=C\C=C/c1cccs1  2.8
CC(=O)N/C=C/C=C\c1cccs1  2.3

C9H18NO2P (±0.6 kcal/mol)

isomer                               enthalpy above the lowest of these (kcal/mol)
CP(C)CC(=O)O/N=C/C(C)(C)C            80.1
COC(=O)C[P@@](C)C1(N)CCCC1           51.1
CP(C)/C=N/OC(=O)CC(C)(C)C            83.6
CC(=O)CCC(=O)N(C)CP(C)C              48.5
CO/C(CP(C)C)=N/CCC(C)=O              65.9
C=C[C@@H](OC(=O)CN(C)C)P(C)C         78.3
CP(C)(=O)[C@@H]1CCC[C@@H](C(N)=O)C1  0.0